# Bond dissociation enthalpies, computed (gas phase, 298.15 K, from a machine-learned potential, ±1.8 kJ/mol)

## CC(=O)N(C)CCl

bond: radicals formed | bond dissociation enthalpy (kJ/mol)
C-Cl: [CH2]N(C)C(C)=O + chlorine atom, [Cl] | 326.4
C-C: methyl radical, [CH3] + CN([C]=O)CCl | 367.0
C-N: C[N]C(C)=O + [CH2]Cl | 376.9
C-N: acetyl radical, C[C]=O + C[N]CCl | 384.9
C-N: CC(=O)[N]CCl + methyl radical, [CH3] | 386.1
C-H: [CH2]N(CCl)C(C)=O + hydrogen atom, [H] | 396.9
C-H: CC(=O)N(C)[CH]Cl + hydrogen atom, [H] | 405.4
C-H: [CH2]C(=O)N(C)CCl + hydrogen atom, [H] | 414.6

## CC(=O)N(C)CF

C-C: methyl radical, [CH3] + CN([C]=O)CF | 364.5
C-N: acetyl radical, C[C]=O + C[N]CF | 384.5
C-N: CC(=O)[N]CF + methyl radical, [CH3] | 384.8
C-H: [CH2]N(CF)C(C)=O + hydrogen atom, [H] | 398.1
C-N: C[N]C(C)=O + [CH2]F | 400.5
C-H: CC(=O)N(C)[CH]F + hydrogen atom, [H] | 412.4
C-H: [CH2]C(=O)N(C)CF + hydrogen atom, [H] | 414.5
C-F: [CH2]N(C)C(C)=O + fluorine atom, [F] | 453.9

## CC(=O)N(C)CN

C-N: [CH2]N(C)C(C)=O + amino radical, [NH2] | 337.2
C-N: C[N]C(C)=O + [CH2]N | 357.9
C-C: methyl radical, [CH3] + CN([C]=O)CN | 361.1
C-N: CC(=O)[N]CN + methyl radical, [CH3] | 371.8
C-N: acetyl radical, C[C]=O + C[N]CN | 377.7
C-H: [CH2]N(CN)C(C)=O + hydrogen atom, [H] | 381.7
C-H: CC(=O)N(C)[CH]N + hydrogen atom, [H] | 391.8
C-H: [CH2]C(=O)N(C)CN + hydrogen atom, [H] | 414.2
N-H: CC(=O)N(C)C[NH] + hydrogen atom, [H] | 424.6

## CC(=O)N(C)CN(C)C

C-N: [CH2]N(C)C(C)=O + C[N]C | 307.9
C-N: C[N]CN(C)C(C)=O + methyl radical, [CH3] | 331.5
C-N: C[N]C(C)=O + [CH2]N(C)C | 350.3
C-C: methyl radical, [CH3] + CN(C)CN(C)[C]=O | 357.3
C-N: CC(=O)[N]CN(C)C + methyl radical, [CH3] | 369.9
C-N: acetyl radical, C[C]=O + C[N]CN(C)C | 378.4
C-H: CC(=O)N(C)[CH]N(C)C + hydrogen atom, [H] | 381.7
C-H: [CH2]N(C)CN(C)C(C)=O + hydrogen atom, [H] | 388.1
C-H: [CH2]N(CN(C)C)C(C)=O + hydrogen atom, [H] | 388.2
C-H: [CH2]C(=O)N(C)CN(C)C + hydrogen atom, [H] | 412.5